Vibrations (calculated, isolated molecules, harmonic):

CC(C)[C@@H](O[C@@H]1CCCC[C@@](Cl)(B(O)O)CN1)c1ccccc1, C17H27BClNO3

Frequencies (harmonic, cm-1): 6, 27, 39, 40, 54, 57, 67, 91, 111, 124, 144, 180, 202, 210, 225, 236, 237, 244, 270, 274, 290, 313, 342, 346, 378, 406, 410, 412, 426, 453, 464, 482, 501, 505, 554, 557, 570, 623, 626, 630, 648, 676, 698, 714, 772, 774, 794, 832, 853, 863, 865, 882, 894, 931, 932, 941, 965, 980, 987, 990, 996, 1006, 1008, 1018, 1036, 1038, 1047, 1048, 1069, 1089, 1103, 1132, 1150, 1152, 1168, 1171, 1176, 1194, 1203, 1209, 1225, 1242, 1245, 1276, 1290, 1294, 1316, 1318, 1340, 1345, 1349, 1351, 1376, 1384, 1389, 1394, 1398, 1402, 1411, 1413, 1420, 1428, 1434, 1482, 1486, 1487, 1494, 1497, 1497, 1502, 1508, 1508, 1519, 1522, 1530, 1633, 1652, 2966, 3022, 3025, 3026, 3026, 3026, 3034, 3043, 3050, 3057, 3064, 3066, 3094, 3096, 3103, 3103, 3106, 3122, 3136, 3163, 3179, 3188, 3196, 3207, 3600, 3850, 3882
Zero-point energy: 1130 kJ/mol
Entropy at 298.15 K (vibrations below 60 cm^-1 counted as 60): 674.4 J/(mol K)
Rotational constants (GHz): 0.389, 0.131, 0.122

CC(C)[C@@H](O[C@H]1CCCC[C@@](Cl)(B(O)O)CN1)c1ccccc1, C17H27BClNO3

Frequencies (harmonic, cm-1): 13, 31, 33, 62, 67, 68, 74, 96, 117, 134, 168, 174, 182, 218, 227, 238, 244, 249, 265, 275, 295, 311, 322, 334, 341, 392, 405, 410, 413, 435, 456, 520, 528, 551, 599, 611, 625, 629, 642, 662, 693, 711, 718, 748, 760, 781, 826, 845, 859, 864, 872, 884, 890, 918, 931, 936, 975, 980, 988, 991, 1007, 1010, 1018, 1028, 1042, 1050, 1054, 1060, 1082, 1095, 1121, 1132, 1142, 1146, 1158, 1162, 1174, 1186, 1194, 1210, 1216, 1230, 1262, 1285, 1297, 1301, 1314, 1324, 1344, 1350, 1357, 1373, 1375, 1380, 1390, 1391, 1395, 1403, 1408, 1412, 1415, 1425, 1461, 1471, 1481, 1486, 1492, 1494, 1494, 1501, 1508, 1511, 1521, 1523, 1530, 1632, 1651, 2917, 2961, 3028, 3028, 3032, 3034, 3039, 3040, 3043, 3051, 3074, 3079, 3085, 3091, 3106, 3114, 3117, 3118, 3124, 3159, 3183, 3192, 3200, 3210, 3528, 3772, 3828
Zero-point energy: 1132 kJ/mol
Entropy at 298.15 K (vibrations below 60 cm^-1 counted as 60): 666.4 J/(mol K)
Rotational constants (GHz): 0.347, 0.178, 0.135

CC(C)[C@@H](O[C@H]1CCCC[C@](Cl)(B(O)O)CN1)c1ccccc1, C17H27BClNO3

Frequencies (harmonic, cm-1): 15, 27, 38, 51, 70, 80, 88, 109, 130, 138, 150, 170, 200, 231, 235, 246, 253, 265, 268, 275, 295, 320, 327, 331, 370, 380, 400, 413, 417, 447, 485, 510, 525, 564, 585, 599, 628, 629, 649, 671, 689, 714, 743, 756, 770, 778, 817, 850, 863, 866, 876, 895, 908, 933, 935, 950, 968, 982, 991, 992, 1007, 1019, 1027, 1029, 1049, 1050, 1060, 1070, 1096, 1106, 1116, 1133, 1148, 1152, 1157, 1166, 1173, 1199, 1208, 1217, 1230, 1243, 1251, 1275, 1309, 1312, 1323, 1326, 1337, 1344, 1357, 1363, 1368, 1378, 1390, 1402, 1404, 1408, 1412, 1414, 1423, 1426, 1471, 1485, 1487, 1490, 1491, 1493, 1500, 1509, 1510, 1512, 1519, 1520, 1534, 1633, 1655, 2976, 3007, 3029, 3032, 3033, 3034, 3034, 3037, 3055, 3064, 3070, 3083, 3096, 3097, 3105, 3107, 3112, 3117, 3118, 3170, 3182, 3193, 3204, 3211, 3547, 3590, 3842
Zero-point energy: 1135 kJ/mol
Entropy at 298.15 K (vibrations below 60 cm^-1 counted as 60): 660.0 J/(mol K)
Rotational constants (GHz): 0.396, 0.128, 0.118

CC(C)[C@@](OCc1nnc(Cl)[nH]1)(Sc1nnno1)S(N)(=O)=O, C8H12ClN7O4S2

Frequencies (harmonic, cm-1): 17, 34, 49, 53, 77, 82, 88, 116, 124, 151, 155, 192, 196, 212, 222, 232, 249, 258, 264, 278, 287, 309, 318, 344, 361, 398, 416, 463, 471, 485, 499, 516, 546, 553, 610, 650, 670, 674, 676, 688, 725, 783, 792, 833, 888, 911, 942, 967, 972, 992, 1010, 1023, 1026, 1035, 1044, 1062, 1080, 1082, 1134, 1153, 1166, 1210, 1214, 1222, 1243, 1259, 1345, 1368, 1387, 1413, 1420, 1434, 1443, 1447, 1448, 1476, 1492, 1500, 1512, 1514, 1516, 1531, 1598, 1603, 3043, 3051, 3060, 3071, 3117, 3124, 3126, 3136, 3153, 3440, 3539, 3658
Zero-point energy: 626 kJ/mol
Entropy at 298.15 K (vibrations below 60 cm^-1 counted as 60): 645.2 J/(mol K)
Rotational constants (GHz): 0.314, 0.176, 0.133

CC(C)[C@@H](Oc1nccnc1C(F)(F)F)[N+](=O)[O-], C9H10F3N3O3

Frequencies (harmonic, cm-1): 28, 39, 54, 67, 70, 86, 120, 150, 174, 200, 222, 238, 251, 300, 308, 340, 352, 379, 407, 447, 490, 506, 557, 579, 620, 625, 642, 655, 708, 787, 793, 820, 865, 875, 902, 918, 947, 986, 989, 997, 1070, 1076, 1125, 1154, 1180, 1188, 1200, 1216, 1226, 1280, 1311, 1329, 1355, 1363, 1368, 1387, 1406, 1414, 1434, 1466, 1495, 1496, 1503, 1515, 1522, 1611, 1628, 1631, 3041, 3047, 3072, 3118, 3125, 3128, 3128, 3133, 3198, 3216
Zero-point energy: 530 kJ/mol
Entropy at 298.15 K (vibrations below 60 cm^-1 counted as 60): 550.1 J/(mol K)
Rotational constants (GHz): 0.605, 0.349, 0.267

CC(C)[C@@H](S)[C@@H](C)c1cnon1, C8H14N2OS

Frequencies (harmonic, cm-1): 36, 61, 87, 108, 182, 187, 198, 221, 227, 254, 273, 315, 329, 353, 391, 432, 490, 580, 630, 639, 725, 780, 823, 888, 891, 909, 917, 932, 940, 980, 989, 1008, 1022, 1036, 1093, 1118, 1156, 1174, 1202, 1210, 1238, 1279, 1343, 1352, 1358, 1383, 1408, 1413, 1428, 1433, 1462, 1494, 1502, 1503, 1512, 1514, 1529, 1604, 2714, 3014, 3030, 3034, 3039, 3044, 3072, 3103, 3109, 3118, 3127, 3136, 3138, 3289
Zero-point energy: 565 kJ/mol
Entropy at 298.15 K (vibrations below 60 cm^-1 counted as 60): 471.2 J/(mol K)
Rotational constants (GHz): 1.093, 0.618, 0.531